Conformers (calculated, isolated molecules, atoms numbered as in the SMILES, hydrogens last, ±0.1 kcal/mol):

C#CC[C@H]1C(=O)NC(=O)[C@@H]1[C@@H]1CO1:

conformer: shape | relative energy (kcal/mol)
1: C2-C3-C4-C5 -65°; C8-C10-C11-C12 21° | 0.00
2: C2-C3-C4-C5 180°; C8-C10-C11-C12 22° | 0.01
3: C2-C3-C4-C5 -65°; C8-C10-C11-C12 -83° | 0.30
4: C2-C3-C4-C5 -179°; C8-C10-C11-C12 -84° | 1.54
5: C2-C3-C4-C5 178°; C8-C10-C11-C12 152° | 2.66

CC(=O)N[SiH2]CCN:

1: C1-C2-N4-Si5 -178°; C2-N4-Si5-C6 60°; N4-Si5-C6-C7 38°; Si5-C6-C7-N8 52°; C6-C7-N8-H19 -179° | 0.00
2: C1-C2-N4-Si5 -175°; C2-N4-Si5-C6 -75°; N4-Si5-C6-C7 61°; Si5-C6-C7-N8 60°; C6-C7-N8-H19 -81°; hydrogen bond N8-H···O3 2.25 Å | 0.09
3: C1-C2-N4-Si5 -176°; C2-N4-Si5-C6 -62°; N4-Si5-C6-C7 158°; Si5-C6-C7-N8 49°; C6-C7-N8-H19 -171° | 0.19
4: C1-C2-N4-Si5 175°; C2-N4-Si5-C6 -64°; N4-Si5-C6-C7 -83°; Si5-C6-C7-N8 54°; C6-C7-N8-H19 65° | 0.60
5: C1-C2-N4-Si5 5°; C2-N4-Si5-C6 -169°; N4-Si5-C6-C7 -55°; Si5-C6-C7-N8 68°; C6-C7-N8-H19 -174°; hydrogen bond N4-H···N8 2.22 Å | 1.55

O=C(N[C@H]1CSCC[C@@H]2NCCC[C@H]21)[C@H]1CCCCO1:

1: O1-C2-N3-C4 -2°; C2-N3-C4-C5 158°; O1-C2-C15-C16 56°; C8 on C9 equatorial; C4 on C14 equatorial; C2 on C15 equatorial | 0.00
2: O1-C2-N3-C4 7°; C2-N3-C4-C5 123°; O1-C2-C15-C16 58° | 0.41
3: O1-C2-N3-C4 0°; C2-N3-C4-C5 -44°; O1-C2-C15-C16 61°; C8 on C9 equatorial; C4 on C14 equatorial; C2 on C15 equatorial; hydrogen bond N3-H···O20 2.05 Å | 1.29

O=C(N[C@H]1CSCC[C@@H]2NCCC[C@H]21)[C@@H]1CCCCO1:

1: O1-C2-N3-C4 1°; C2-N3-C4-C5 141°; O1-C2-C15-C16 -60°; C8 on C9 equatorial; C4 on C14 equatorial; C2 on C15 equatorial | 0.00
2: O1-C2-N3-C4 -5°; C2-N3-C4-C5 140°; O1-C2-C15-C16 -63°; C8 on C9 equatorial; C4 on C14 equatorial; C2 on C15 equatorial | 2.46
3: O1-C2-N3-C4 2°; C2-N3-C4-C5 111°; O1-C2-C15-C16 -58°; C8 on C9 equatorial; C4 on C14 equatorial; C2 on C15 equatorial | 2.50

C[C@H](N)c1ccco1:

1: C1-C2-N3-H13 -64°; C1-C2-C4-C5 6° | 0.00
2: C1-C2-N3-H13 -61°; C1-C2-C4-C5 -122° | 0.19
3: C1-C2-N3-H13 55°; C1-C2-C4-C5 104° | 0.49
4: C1-C2-N3-H13 51°; C1-C2-C4-C5 -116° | 1.54

CC(C)(C)[C@H]1C[C@H](N)CCC1=O:

1: C1-C2-C5-C6 177°; C6-C7-N8-H26 177° | 0.00
2: C1-C2-C5-C6 60°; C6-C7-N8-H26 59° | 1.55
3: C1-C2-C5-C6 177°; C6-C7-N8-H26 -68° | 1.58
4: C1-C2-C5-C6 70°; C6-C7-N8-H26 60° | 2.86
5: C1-C2-C5-C6 54°; C6-C7-N8-H26 54° | 3.19